## Bond dissociation enthalpy by substituent (computed, gas phase, 298.15 K, machine-learned potential, ±2 kJ/mol)

substituent: molecule, product, bond dissociation enthalpy (kJ/mol)
- isopropyl: C=CCNC(=O)CC(C)C, C=CC[NH] + CC(C)C[C]=O, 406
- cyclopropyl: C=CCNC(=O)CC1CC1, C=CC[NH] + O=[C]CC1CC1, 407
- bromo: C=CCNC(=O)CBr, C=CC[NH] + O=[C]CBr, 410
- acetoxy: C=CCNC(=O)COC(C)=O, C=CC[NH] + CC(=O)OC[C]=O, 411
- methylthio: C=CCNC(=O)CSC, C=CC[NH] + CSC[C]=O, 413
- azido: C=CCNC(=O)CN=[N+]=[N-], C=CC[NH] + [N-]=[N+]=NC[C]=O, 413
- benzyl: C=CCNC(=O)CCc1ccccc1, C=CC[NH] + O=[C]CCc1ccccc1, 413
- acetyl: C=CCNC(=O)CC(C)=O, C=CC[NH] + CC(=O)C[C]=O, 416
- methylsulfonyloxy: C=CCNC(=O)COS(C)(=O)=O, C=CC[NH] + CS(=O)(=O)OC[C]=O, 417
- carbamoyl: C=CCNC(=O)CC(N)=O, C=CC[NH] + NC(=O)C[C]=O, 418
- carboxy: C=CCNC(=O)CC(=O)O, C=CC[NH] + O=[C]CC(=O)O, 420
- methylsulfonyl: C=CCNC(=O)CS(C)(=O)=O, C=CC[NH] + CS(=O)(=O)C[C]=O, 429